# Calculated reaction enthalpies from bond strengths (isolated molecules, 298.15 K, bond dissociation enthalpies in kcal/mol, ±0.5 kcal/mol)

CC#CCC(C)=O + hydrogen, [H][H] → propyne, C#CC + acetone, CC(C)=O; broken C-C in CC#CCC(C)=O 117.8, H-H in hydrogen, [H][H] 104.1; formed C-H in propyne, C#CC 133.4, C-H in acetone, CC(C)=O 96.4; ΔH 221.9 - 229.8 = -7.9 kcal/mol

CCc1cncc(C(F)(F)F)c1 + chlorine, ClCl → FC(F)(F)c1cncc(CCl)c1 + chloromethane, CCl; broken C-C in CCc1cncc(C(F)(F)F)c1 78.2, Cl-Cl in chlorine, ClCl 57.8; formed C-Cl in FC(F)(F)c1cncc(CCl)c1 70.9, C-Cl in chloromethane, CCl 83.6; ΔH 136.0 - 154.5 = -18.5 kcal/mol

NCCOC(=O)CS + methane, C → CCOC(=O)CS + methylamine, CN; broken C-C in NCCOC(=O)CS 83.4, C-H in methane, C 104.7; formed C-C in CCOC(=O)CS 90.6, C-H in methylamine, CN 92.7; ΔH 188.1 - 183.3 = 4.8 kcal/mol

O=[N+]([O-])c1ccc(COC(=S)C[SiH3])cc1 + water, O → OC(=S)C[SiH3] + O=[N+]([O-])c1ccc(CO)cc1; broken C-O in O=[N+]([O-])c1ccc(COC(=S)C[SiH3])cc1 94.3, O-H in water, O 118.6; formed C-O in OC(=S)C[SiH3] 103.3, O-H in O=[N+]([O-])c1ccc(CO)cc1 105.2; ΔH 212.9 - 208.5 = 4.4 kcal/mol

CC(=CB(O)O)[N+](=O)[O-] + methane, C → CB(O)O + C=C(C)[N+](=O)[O-]; broken B-C in CC(=CB(O)O)[N+](=O)[O-] 118.3, C-H in methane, C 104.7; formed B-C in CB(O)O 105.3, C-H in C=C(C)[N+](=O)[O-] 113.6; ΔH 223.0 - 218.9 = 4.1 kcal/mol